**Tautomeric equilibria (calculated, gas phase, 298.15 K, ±2 kJ/mol)**

tautomer A: tautomer B | ΔH (A to B) (kJ/mol) | ΔG (A to B) (kJ/mol)
NCCN=C(O)NCC(F)(F)F: NCCNC(=O)NCC(F)(F)F | -53.7 | -54.6
NCCNC(O)=NCC(F)(F)F: NCCNC(=O)NCC(F)(F)F | -59.8 | -61.0
CC(=O)C=C(O)N(C)C=C(N)O: CC(=O)CC(=O)N(C)CC(N)=O | -102.8 | -103.2
CC(=O)CC(=O)N(C)C=C(N)O: CC(=O)CC(=O)N(C)CC(N)=O | -94.7 | -95.2
C=C(O)C=C(O)N(C)CC(=N)O: CC(=O)CC(=O)N(C)CC(N)=O | -169.4 | -174.3
CC(C)C1C=C(O)C(O)CC1: CC(C)C1CCC(=O)C(O)C1 | -47.2 | -46.9
CC(C)C1CCC(O)C(=O)C1: CC(C)C1CCC(=O)C(O)C1 | 1.7 | 2.0
CC(C)C1CC=C(O)C(O)C1: CC(C)C1CCC(=O)C(O)C1 | -47.6 | -47.5
CC(C)C1CCC(O)=C(O)C1: CC(C)C1CCC(=O)C(O)C1 | -38.0 | -36.4
O=C(O)C1C=CC=C2C=C(S)N=C21: O=C(O)c1cccc2cc(S)[nH]c12 | -159.6 | -158.2
O=C(O)C1C=CC=C2CC(=S)N=C21: O=C(O)c1cccc2cc(S)[nH]c12 | -161.2 | -161.9
O=C(O)c1cccc2c1N=C(S)C2: O=C(O)c1cccc2cc(S)[nH]c12 | -35.0 | -37.0